# Effects of one substituent, computed (isolated molecules, 298.15 K, ±0.5 kcal/mol)

## Bond dissociation enthalpy

substituent      molecule                product                         bond dissociation enthalpy (kcal/mol)
aminomethyl      CSc1cccc(CN)c1          CSc1[c]c(CN)ccc1 + [H]          111.9
methoxycarbonyl  COC(=O)c1cccc(SC)c1     COC(=O)c1[c]c(SC)ccc1 + [H]     113.3
vinyl            C=Cc1cccc(SC)c1         C=Cc1[c]c(SC)ccc1 + [H]         112.4
H                CSc1ccccc1              CSc1[c]cccc1 + [H]              111.2
methoxy          COc1cccc(SC)c1          COc1[c]c(SC)ccc1 + [H]          112.3
fluoro           CSc1cccc(F)c1           CSc1[c]c(F)ccc1 + [H]           114.8
methylthio       CSc1cccc(SC)c1          CSc1[c]c(SC)ccc1 + [H]          111.7
methyl           CSc1cccc(C)c1           CSc1[c]c(C)ccc1 + [H]           111.0
amino            CSc1cccc(N)c1           CSc1[c]c(N)ccc1 + [H]           111.9
acetyl           CSc1cccc(C(C)=O)c1      CSc1[c]c(C(C)=O)ccc1 + [H]      111.9
methylsulfonyl   CSc1cccc(S(C)(=O)=O)c1  CSc1[c]c(S(C)(=O)=O)ccc1 + [H]  113.9

substituent      molecule                 product                           bond dissociation enthalpy (kcal/mol)
dihydroxyboryl   C=C(B(O)O)C1CO1          C=C(B(O)O)C1[CH]O1 + [H]          105.0
carboxymethyl    C=C(CC(=O)O)C1CO1        C=C(CC(=O)O)C1[CH]O1 + [H]        104.3
acetamido        C=C(NC(C)=O)C1CO1        C=C(NC(C)=O)C1[CH]O1 + [H]        104.5
chloromethyl     C=C(CCl)C1CO1            C=C(CCl)C1[CH]O1 + [H]            103.3
4-cyanophenyl    C=C(c1ccc(C#N)cc1)C1CO1  C=C(c1ccc(C#N)cc1)C1[CH]O1 + [H]  104.2
methoxy          C=C(OC)C1CO1             C=C(OC)C1[CH]O1 + [H]             104.1
formyl           C=C(C=O)C1CO1            C=C(C=O)C1[CH]O1 + [H]            104.6
carboxy          C=C(C(=O)O)C1CO1         C=C(C(=O)O)C1[CH]O1 + [H]         104.7
mercapto         C=C(S)C1CO1              C=C(S)C1[CH]O1 + [H]              104.3
phenoxy          C=C(Oc1ccccc1)C1CO1      C=C(Oc1ccccc1)C1[CH]O1 + [H]      104.4
aminomethyl      C=C(CN)C1CO1             C=C(CN)C1[CH]O1 + [H]             104.4
2-furyl          C=C(c1ccco1)C1CO1        C=C(c1ccco1)C1[CH]O1 + [H]        104.1
acetyl           C=C(C(C)=O)C1CO1         C=C(C(C)=O)C1[CH]O1 + [H]         104.4
acetoxy          C=C(OC(C)=O)C1CO1        C=C(OC(C)=O)C1[CH]O1 + [H]        104.6
methylthio       C=C(SC)C1CO1             C=C(SC)C1[CH]O1 + [H]             104.5
difluoromethyl   C=C(C(F)F)C1CO1          C=C(C(F)F)C1[CH]O1 + [H]          104.2
4-methoxyphenyl  C=C(c1ccc(OC)cc1)C1CO1   C=C(c1ccc(OC)cc1)C1[CH]O1 + [H]   104.7
benzyl           C=C(Cc1ccccc1)C1CO1      C=C(Cc1ccccc1)C1[CH]O1 + [H]      104.2
methyl           C=C(C)C1CO1              C=C(C)C1[CH]O1 + [H]              104.6
methoxymethyl    C=C(COC)C1CO1            C=C(COC)C1[CH]O1 + [H]            104.0

## Oxidation of the sulfur atom with hydrogen peroxide with OO

substituent      molecule           product                    reaction enthalpy (kcal/mol)
acetoxy          CC(=O)OCSCCl       CC(=O)OCS(=O)CCl + O       -45.8
cyclopropyl      ClCSCC1CC1         O=S(CCl)CC1CC1 + O         -49.8
mercapto         SCSCCl             O=S(CS)CCl + O             -49.2
ethynyl          C#CCSCCl           C#CCS(=O)CCl + O           -49.4
hydroxymethyl    OCCSCCl            O=S(CCl)CCO + O            -51.1
acetyl           CC(=O)CSCCl        CC(=O)CS(=O)CCl + O        -49.8
methylsulfonyl   CS(=O)(=O)CSCCl    CS(=O)(=O)CS(=O)CCl + O    -47.5
isopropenyl      C=C(C)CSCCl        C=C(C)CS(=O)CCl + O        -47.9
trifluoromethyl  FC(F)(F)CSCCl      O=S(CCl)CC(F)(F)F + O      -45.9
vinyl            C=CCSCCl           C=CCS(=O)CCl + O           -49.3
fluoro           FCSCCl             O=S(CF)CCl + O             -45.1
nitro            O=[N+]([O-])CSCCl  O=[N+]([O-])CS(=O)CCl + O  -45.4
methoxycarbonyl  COC(=O)CSCCl       COC(=O)CS(=O)CCl + O       -49.6
isopropyl        CC(C)CSCCl         CC(C)CS(=O)CCl + O         -50.1
H                CSCCl              CS(=O)CCl + O              -50.2
cyano            N#CCSCCl           N#CCS(=O)CCl + O           -48.3
methyl           CCSCCl             CCS(=O)CCl + O             -50.3
carboxy          O=C(O)CSCCl        O=C(O)CS(=O)CCl + O        -48.5
phenyl           ClCSCc1ccccc1      O=S(CCl)Cc1ccccc1 + O      -50.4
chloro           ClCSCCl            O=S(CCl)CCl + O            -47.3